Conformers (calculated, gas phase, atoms numbered as in the SMILES, hydrogens last, ±0.4 kJ/mol)

C=C(CO/C=C/C(=O)O)[C@@H]1CO1:

conformer	shape	ΔE (kJ/mol)
1	C1-C2-C3-O4 123°; C2-C3-O4-C5 179°; C3-O4-C5-C6 1°; C5-C6-C7-O8 2°; C6-C7-O9-H19 180°	0.0
2	C1-C2-C3-O4 -138°; C2-C3-O4-C5 74°; C3-O4-C5-C6 0°; C5-C6-C7-O8 -179°; C6-C7-O9-H19 -180°	0.3
3	C1-C2-C3-O4 -127°; C2-C3-O4-C5 66°; C3-O4-C5-C6 -174°; C5-C6-C7-O8 1°; C6-C7-O9-H19 180°	1.9
4	C1-C2-C3-O4 2°; C2-C3-O4-C5 179°; C3-O4-C5-C6 1°; C5-C6-C7-O8 0°; C6-C7-O9-H19 -180°	2.8
5	C1-C2-C3-O4 -126°; C2-C3-O4-C5 67°; C3-O4-C5-C6 -176°; C5-C6-C7-O8 179°; C6-C7-O9-H19 180°	3.7

C=C(CO/C=C\C(=O)O)[C@@H]1CO1:

conformer	shape	ΔE (kJ/mol)
1	C1-C2-C3-O4 -123°; C2-C3-O4-C5 75°; C3-O4-C5-C6 -158°; C5-C6-C7-O8 10°; C6-C7-O9-H19 -179°	0.0
2	C1-C2-C3-O4 -124°; C2-C3-O4-C5 -173°; C3-O4-C5-C6 169°; C5-C6-C7-O8 179°; C6-C7-O9-H19 1°	4.6
3	C1-C2-C3-O4 7°; C2-C3-O4-C5 84°; C3-O4-C5-C6 -164°; C5-C6-C7-O8 7°; C6-C7-O9-H19 -179°	7.2
4	C1-C2-C3-O4 -1°; C2-C3-O4-C5 -179°; C3-O4-C5-C6 -179°; C5-C6-C7-O8 0°; C6-C7-O9-H19 -180°	7.5

CC(=O)OC[C@@H](N)C=O:

conformer	shape	ΔE (kJ/mol)
1	C1-C2-O4-C5 180°; C2-O4-C5-C6 -92°; O4-C5-C6-N7 -60°; C5-C6-N7-H16 168°; C5-C6-C8-O9 -124°	0.0
2	C1-C2-O4-C5 -179°; C2-O4-C5-C6 -178°; O4-C5-C6-N7 -64°; C5-C6-N7-H16 59°; C5-C6-C8-O9 -132°	1.6
3	C1-C2-O4-C5 178°; C2-O4-C5-C6 -178°; O4-C5-C6-N7 -56°; C5-C6-N7-H16 45°; C5-C6-C8-O9 27°	5.5
4	C1-C2-O4-C5 180°; C2-O4-C5-C6 -176°; O4-C5-C6-N7 174°; C5-C6-N7-H16 142°; C5-C6-C8-O9 -132°	6.0
5	C1-C2-O4-C5 178°; C2-O4-C5-C6 81°; O4-C5-C6-N7 56°; C5-C6-N7-H16 -68°; C5-C6-C8-O9 6°	6.5

CC(C)[C@@H](O)/C=C/C(=O)CF:

conformer	shape	ΔE (kJ/mol)
1	C1-C2-C4-O5 58°; C2-C4-O5-H20 178°; C2-C4-C6-C7 120°; C6-C7-C8-O9 -1°; C7-C8-C10-F11 1°	0.0
2	C1-C2-C4-O5 173°; C2-C4-O5-H20 -57°; C2-C4-C6-C7 -119°; C6-C7-C8-O9 2°; C7-C8-C10-F11 5°	1.5
3	C1-C2-C4-O5 -60°; C2-C4-O5-H20 -178°; C2-C4-C6-C7 112°; C6-C7-C8-O9 0°; C7-C8-C10-F11 -1°	2.8
4	C1-C2-C4-O5 59°; C2-C4-O5-H20 -180°; C2-C4-C6-C7 123°; C6-C7-C8-O9 -166°; C7-C8-C10-F11 38°	3.9
5	C1-C2-C4-O5 -63°; C2-C4-O5-H20 -177°; C2-C4-C6-C7 116°; C6-C7-C8-O9 -167°; C7-C8-C10-F11 40°	5.4

C=CC(=C)/C=C\c1ccc([N+](=O)[O-])cc1:

conformer	shape	ΔE (kJ/mol)
1	C1-C2-C3-C4 -174°; C2-C3-C5-C6 -123°; C5-C6-C7-C8 37°; C9-C10-N11-O12 179°	0.0
2	C1-C2-C3-C4 174°; C2-C3-C5-C6 127°; C5-C6-C7-C8 143°; C9-C10-N11-O12 178°	0.1
3	C1-C2-C3-C4 -173°; C2-C3-C5-C6 60°; C5-C6-C7-C8 -152°; C9-C10-N11-O12 2°	2.9
4	C1-C2-C3-C4 35°; C2-C3-C5-C6 25°; C5-C6-C7-C8 43°; C9-C10-N11-O12 1°	7.5

CNc1cc(NC(=O)C2CC2)cc(C(=O)Oc2cnccn2)c1:

conformer	shape	ΔE (kJ/mol)
1	C1-N2-C3-C4 -166°; C4-C5-N6-C7 3°; C5-N6-C7-O8 -1°; N6-C7-C9-C10 -146°; C12-C13-C14-O15 -2°	0.0
2	C1-N2-C3-C4 -166°; C4-C5-N6-C7 1°; C5-N6-C7-O8 0°; N6-C7-C9-C10 -148°; C12-C13-C14-O15 -2°	0.0
3	C1-N2-C3-C4 -17°; C4-C5-N6-C7 -2°; C5-N6-C7-O8 0°; N6-C7-C9-C10 146°; C12-C13-C14-O15 177°	0.1
4	C1-N2-C3-C4 -17°; C4-C5-N6-C7 -172°; C5-N6-C7-O8 0°; N6-C7-C9-C10 148°; C12-C13-C14-O15 -178°	7.4
5	C1-N2-C3-C4 -16°; C4-C5-N6-C7 1°; C5-N6-C7-O8 0°; N6-C7-C9-C10 -34°; C12-C13-C14-O15 0°	13.1